## Calculated electron affinities of radicals (isolated molecules, 298.15 K, from a machine-learned potential, ±0.02 eV)

radical	anion	electron affinity (eV)
[NH]Cc1cocc1-c1ccccc1	[NH-]Cc1cocc1-c1ccccc1	1.208